Calculated positions (Å), a molecule relaxed and distorted. Atoms in the order of the SMILES, hydrogens last

COC(=O)[C@H](O)C(=O)Cc1ccc(F)cc1

0.42 eV higher:
C1: at (-0.07, 1.06, 2.49)
O2: at (0.73, 1.33, 1.33)
C3: at (0.11, 1.89, 0.32)
O4: at (-1.07, 2.21, 0.27)
C5: at (1.04, 2.12, -0.90)
O6: at (0.30, 2.65, -1.98)
C7: at (1.67, 0.79, -1.30)
O8: at (2.87, 0.59, -1.02)
C9: at (0.83, -0.23, -2.00)
C10: at (0.06, -1.03, -0.96)
C11: at (0.72, -1.84, -0.05)
C12: at (0.02, -2.54, 0.89)
C13: at (-1.33, -2.42, 0.96)
F14: at (-2.02, -3.10, 1.89)
C15: at (-2.04, -1.66, 0.03)
C16: at (-1.35, -0.89, -0.91)
H17: at (0.56, 0.62, 3.21)
H18: at (-0.88, 0.33, 2.18)
H19: at (-0.53, 1.98, 2.86)
H20: at (1.85, 2.78, -0.60)
H21: at (-0.61, 2.82, -1.56)
H22: at (1.54, -0.88, -2.55)
H23: at (0.17, 0.25, -2.66)
H24: at (1.83, -1.85, -0.08)
H25: at (0.54, -3.19, 1.65)
H26: at (-3.13, -1.59, 0.11)
H27: at (-1.81, -0.28, -1.63)

Relaxed:
C1: at (-0.10, 1.05, 2.46)
O2: at (0.75, 1.35, 1.34)
C3: at (0.12, 1.91, 0.31)
O4: at (-1.04, 2.23, 0.29)
C5: at (1.04, 2.12, -0.89)
O6: at (0.29, 2.64, -1.95)
C7: at (1.71, 0.79, -1.29)
O8: at (2.86, 0.59, -1.01)
C9: at (0.85, -0.23, -2.00)
C10: at (0.06, -1.01, -0.97)
C11: at (0.73, -1.82, -0.05)
C12: at (0.04, -2.53, 0.91)
C13: at (-1.34, -2.42, 0.95)
F14: at (-2.02, -3.11, 1.88)
C15: at (-2.04, -1.63, 0.06)
C16: at (-1.33, -0.92, -0.90)
H17: at (0.56, 0.60, 3.20)
H18: at (-0.87, 0.36, 2.16)
H19: at (-0.55, 1.96, 2.85)
H20: at (1.84, 2.79, -0.59)
H21: at (-0.60, 2.81, -1.59)
H22: at (1.51, -0.89, -2.56)
H23: at (0.17, 0.27, -2.69)
H24: at (1.81, -1.88, -0.09)
H25: at (0.54, -3.17, 1.63)
H26: at (-3.12, -1.57, 0.13)
H27: at (-1.86, -0.29, -1.60)